One bond to hydrogen stretched or pressed: calculated positions (bohr) and forces (hartree/bohr, ±0.00018); atoms in the order of the SMILES, hydrogens last

molecule	bond	relaxed length (bohr)	length (bohr)	force on H, away from its neighbour (hartree/bohr)	energy above the relaxed shape (hartree)
CP(C)C[SiH2]c1ccc([N+](=O)[O-])cc1	C7–H25	2.044	1.798	0.1301	0.0141

CP(C)C[SiH2]c1ccc([N+](=O)[O-])cc1

{"atoms": ["C", "P", "C", "C", "Si", "C", "C", "C", "C", "N", "O", "O", "C", "C", "H", "H", "H", "H", "H", "H", "H", "H", "H", "H", "H", "H", "H", "H"],
 "positions": [[-1.359, -0.958, -3.538], [-3.085, 1.971, -2.839], [-3.886, 2.888, -6.089], [-0.404, 4.134, -2.278], [0.635, 4.208, 1.101], [1.141, 0.947, 2.367], [-0.834, -0.375, 3.534], [-0.518, -2.849, 4.358], [1.809, -3.99, 3.994], [2.162, -6.61, 4.851], [0.392, -7.63, 5.925], [4.204, -7.604, 4.434], [3.82, -2.758, 2.855], [3.464, -0.283, 2.054], [0.135, -0.646, -4.927], [-0.531, -1.727, -1.817], [-2.684, -2.348, -4.282], [-5.237, 1.54, -6.865], [-2.217, 2.938, -7.298], [-4.773, 4.746, -6.084], [-1.051, 6.045, -2.733], [1.17, 3.695, -3.545], [-1.342, 5.44, 2.636], [3.037, 5.614, 1.338], [-2.431, 0.418, 3.763], [-2.023, -3.886, 5.258], [5.599, -3.726, 2.622], [5.028, 0.698, 1.174]],
 "forces": [[0.0001, -0.0002, 0.0004], [-0.0001, -0.0002, -0.0001], [-0.0002, 0.0003, -0.0001], [0.0002, 0.0002, 0.0003], [0.0001, 0.0, -0.0001], [0.0015, -0.0018, 0.0], [0.1122, -0.0563, -0.016], [0.0022, 0.0006, -0.0008], [-0.0002, -0.001, 0.0001], [0.001, 0.0007, -0.0006], [-0.0006, -0.0005, 0.0003], [-0.0002, -0.0001, 0.0002], [-0.0001, 0.0005, 0.0], [-0.0001, 0.0001, 0.0001], [-0.0002, 0.0, 0.0], [0.0, 0.0001, -0.0003], [0.0001, 0.0001, 0.0], [0.0, 0.0001, 0.0001], [0.0, -0.0001, 0.0], [0.0003, -0.0003, -0.0001], [0.0, 0.0, -0.0002], [-0.0001, 0.0001, 0.0], [-0.0001, 0.0001, 0.0001], [-0.0001, 0.0, -0.0001], [-0.1155, 0.0576, 0.0167], [-0.0004, -0.0001, 0.0002], [-0.0001, 0.0, 0.0], [0.0003, 0.0001, -0.0001]]}